Electron affinities of radicals, computed (gas phase, 298.15 K, ±2 kJ/mol)

| radical | anion | electron affinity (kJ/mol) |
| --- | --- | --- |
| [C]#Cc1cccc(OCc2ccccc2)c1 | [C-]#Cc1cccc(OCc2ccccc2)c1 | 309.9 |
| [NH]CN1CCC(c2ccccc2)C1 | [NH-]CN1CCC(c2ccccc2)C1 | 110.1 |